## Effects of one substituent, computed (gas phase, 298.15 K, from a machine-learned potential, ±2 kJ/mol)

### Bond dissociation enthalpy

| substituent | molecule | product | bond dissociation enthalpy (kJ/mol) |
| --- | --- | --- | --- |
| diazomethyl | [N-]=[N+]=CCC(=O)CC(=O)O | [N-]=[N+]=C[CH]C(=O)CC(=O)O + [H] | 300.9 |
| amino | NCC(=O)CC(=O)O | N[CH]C(=O)CC(=O)O + [H] | 308.1 |
| vinyl | C=CCC(=O)CC(=O)O | C=C[CH]C(=O)CC(=O)O + [H] | 334.6 |
| 2-thienyl | O=C(O)CC(=O)Cc1cccs1 | O=C(O)CC(=O)[CH]c1cccs1 + [H] | 339.6 |
| phenyl | O=C(O)CC(=O)Cc1ccccc1 | O=C(O)CC(=O)[CH]c1ccccc1 + [H] | 353.6 |
| methyl | CCC(=O)CC(=O)O | C[CH]C(=O)CC(=O)O + [H] | 379.1 |
| ethyl | CCCC(=O)CC(=O)O | CC[CH]C(=O)CC(=O)O + [H] | 382.2 |
| acetyl | CC(=O)CC(=O)CC(=O)O | CC(=O)[CH]C(=O)CC(=O)O + [H] | 383.0 |
| methoxycarbonyl | COC(=O)CC(=O)CC(=O)O | COC(=O)[CH]C(=O)CC(=O)O + [H] | 385.8 |
| benzyl | O=C(O)CC(=O)CCc1ccccc1 | O=C(O)CC(=O)[CH]Cc1ccccc1 + [H] | 387.1 |
| hydroxymethyl | O=C(O)CC(=O)CCO | O=C(O)CC(=O)[CH]CO + [H] | 393.8 |
| trifluoromethyl | O=C(O)CC(=O)CC(F)(F)F | O=C(O)CC(=O)[CH]C(F)(F)F + [H] | 415.1 |

| substituent | molecule | product | bond dissociation enthalpy (kJ/mol) |
| --- | --- | --- | --- |
| carbamoyl | NC(=O)N1CCC(F)CC1=O | NC(=O)N1CC[C](F)CC1=O + [H] | 412.8 |
| cyclopropyl | O=C1CC(F)CCN1C1CC1 | O=C1C[C](F)CCN1C1CC1 + [H] | 414.7 |
| isopropyl | CC(C)N1CCC(F)CC1=O | CC(C)N1CC[C](F)CC1=O + [H] | 414.8 |
| phenyl | O=C1CC(F)CCN1c1ccccc1 | O=C1C[C](F)CCN1c1ccccc1 + [H] | 415.1 |
| methyl | CN1CCC(F)CC1=O | CN1CC[C](F)CC1=O + [H] | 415.1 |
| aminomethyl | NCN1CCC(F)CC1=O | NCN1CC[C](F)CC1=O + [H] | 415.8 |
| tert-butyl | CC(C)(C)N1CCC(F)CC1=O | CC(C)(C)N1CC[C](F)CC1=O + [H] | 416.0 |
| bromo | O=C1CC(F)CCN1Br | O=C1C[C](F)CCN1Br + [H] | 416.5 |
| trifluoromethyl | O=C1CC(F)CCN1C(F)(F)F | O=C1C[C](F)CCN1C(F)(F)F + [H] | 416.8 |
| cyano | N#CN1CCC(F)CC1=O | N#CN1CC[C](F)CC1=O + [H] | 417.4 |
| carboxy | O=C(O)N1CCC(F)CC1=O | O=C(O)N1CC[C](F)CC1=O + [H] | 417.6 |
| methylsulfonyl | CS(=O)(=O)N1CCC(F)CC1=O | CS(=O)(=O)N1CC[C](F)CC1=O + [H] | 420.6 |

### Proton affinity

| substituent | molecule | product | proton affinity (kJ/mol) |
| --- | --- | --- | --- |
| nitro | C=CCOC(=O)c1cccc([N+](=O)[O-])c1 | C=CCOC(=[OH+])c1cccc([N+](=O)[O-])c1 | 826.0 |
| chloro | C=CCOC(=O)c1cccc(Cl)c1 | C=CCOC(=[OH+])c1cccc(Cl)c1 | 841.3 |
| formyl | C=CCOC(=O)c1cccc(C=O)c1 | C=CCOC(=[OH+])c1cccc(C=O)c1 | 842.2 |
| hydroxy | C=CCOC(=O)c1cccc(O)c1 | C=CCOC(=[OH+])c1cccc(O)c1 | 857.3 |
| vinyl | C=CCOC(=O)c1cccc(C=C)c1 | C=CCOC(=[OH+])c1cccc(C=C)c1 | 859.1 |
| methylthio | C=CCOC(=O)c1cccc(SC)c1 | C=CCOC(=[OH+])c1cccc(SC)c1 | 860.0 |
| H | C=CCOC(=O)c1ccccc1 | C=CCOC(=[OH+])c1ccccc1 | 860.2 |
| acetoxy | C=CCOC(=O)c1cccc(OC(C)=O)c1 | C=CCOC(=[OH+])c1cccc(OC(C)=O)c1 | 863.2 |
| methoxy | C=CCOC(=O)c1cccc(OC)c1 | C=CCOC(=[OH+])c1cccc(OC)c1 | 864.0 |
| phenyl | C=CCOC(=O)c1cccc(-c2ccccc2)c1 | C=CCOC(=[OH+])c1cccc(-c2ccccc2)c1 | 866.9 |
| cyclopropyl | C=CCOC(=O)c1cccc(C2CC2)c1 | C=CCOC(=[OH+])c1cccc(C2CC2)c1 | 868.5 |
| hydroxymethyl | C=CCOC(=O)c1cccc(CO)c1 | C=CCOC(=[OH+])c1cccc(CO)c1 | 871.9 |